## Geometry and vibrations (calculated, gas phase, Å, at the energy minimum)

### CS(=O)(=O)[C@@H](F)CC1CCC1, C7H13FO2S

24
C7H13FO2S
H 2.028 -2.869 2.236
H -3.587 1.259 -1.181
O -0.679 3.195 -0.885
H -2.588 1.944 -2.511
C 1.903 -2.489 1.225
O -2.023 2.183 0.947
C 2.456 -1.082 0.911
H 3.426 -1.005 0.426
H 0.387 0.841 1.129
H 2.448 -0.447 1.797
C 1.197 -0.830 0.051
H 1.384 -1.129 -0.981
C 0.502 -1.980 0.818
H -3.459 3.028 -1.387
C -2.943 2.076 -1.493
S -1.556 2.170 -0.409
C 0.569 0.548 0.092
C -0.751 0.572 -0.634
H -0.145 -2.654 0.260
H 2.275 -3.228 0.518
H -0.042 -1.592 1.681
H 1.221 1.299 -0.357
F -0.575 0.371 -1.989
H -1.447 -0.184 -0.265

Frequencies (harmonic, cm-1): 42, 49, 84, 96, 155, 181, 196, 218, 246, 312, 341, 379, 415, 487, 518, 540, 628, 747, 781, 793, 815, 860, 910, 940, 962, 972, 979, 984, 1005, 1068, 1123, 1132, 1166, 1192, 1203, 1232, 1246, 1262, 1269, 1275, 1293, 1304, 1341, 1353, 1377, 1390, 1411, 1460, 1465, 1478, 1485, 1492, 1519, 3046, 3048, 3057, 3064, 3068, 3072, 3075, 3104, 3112, 3120, 3136, 3169, 3183
Zero-point energy: 523 kJ/mol
Entropy at 298.15 K (vibrations below 60 cm^-1 counted as 60): 455.2 J/(mol K)
Rotational constants (GHz): 2.175, 0.472, 0.458

### CS(=O)(=O)[C@@H](F)CCN, C4H10FNO2S

19
C4H10FNO2S
C 2.057 0.905 -0.475
F 0.609 -1.319 0.831
H -3.329 -1.914 0.804
H -1.724 -2.364 1.450
H 2.622 0.195 0.128
O -1.422 -1.925 -1.299
H 2.667 1.147 -1.350
H -2.446 -0.765 1.847
H 0.160 0.966 -1.499
O -2.381 0.301 -0.741
C -2.349 -1.548 1.100
H 0.984 -0.589 -1.621
H 2.574 2.416 0.809
C 0.770 0.245 -0.952
S -1.637 -0.865 -0.361
H 1.365 2.812 -0.200
H -0.222 0.510 0.954
C -0.039 -0.267 0.212
N 1.741 2.060 0.362

Frequencies (harmonic, cm-1): 52, 60, 134, 147, 187, 217, 233, 262, 275, 322, 376, 433, 506, 521, 547, 754, 778, 829, 882, 932, 972, 981, 1007, 1036, 1106, 1129, 1179, 1200, 1233, 1308, 1330, 1351, 1370, 1384, 1413, 1427, 1460, 1465, 1479, 1524, 1663, 3013, 3056, 3066, 3092, 3104, 3119, 3170, 3185, 3510, 3598
Zero-point energy: 403 kJ/mol
Entropy at 298.15 K (vibrations below 60 cm^-1 counted as 60): 423.6 J/(mol K)
Rotational constants (GHz): 2.489, 0.851, 0.801

### CS(=O)(=O)[C@@H](F)CO, C3H7FO3S

15
C3H7FO3S
H 0.633 0.289 -2.544
C 0.166 1.078 -1.961
H 0.889 -0.947 1.889
H -0.953 0.477 2.161
S 0.502 0.786 -0.258
H -1.271 -0.801 -0.264
F 0.456 -1.756 -0.695
C -0.126 -1.152 1.539
O -0.265 1.703 0.542
C -0.229 -0.832 0.054
H -0.909 1.111 -2.113
O 1.916 0.688 -0.080
O -1.106 -0.467 2.277
H 0.615 2.040 -2.193
H -0.317 -2.218 1.647

Frequencies (harmonic, cm-1): 58, 143, 175, 191, 218, 229, 314, 366, 373, 474, 492, 520, 547, 698, 790, 961, 973, 1007, 1085, 1103, 1122, 1174, 1206, 1311, 1328, 1354, 1380, 1403, 1448, 1460, 1464, 1518, 3042, 3064, 3092, 3120, 3171, 3181, 3782
Zero-point energy: 295 kJ/mol
Entropy at 298.15 K (vibrations below 60 cm^-1 counted as 60): 386.8 J/(mol K)
Rotational constants (GHz): 2.405, 1.556, 1.215

### CS(=O)(=O)[C@@H](F)CS, C3H7FO2S2

15
C3H7FO2S2
S 1.016 0.652 -0.137
H -0.330 -0.794 1.183
H 0.745 1.560 2.018
O 0.914 1.178 -1.464
F -1.545 0.332 0.041
C -0.400 -1.547 -0.851
C -0.403 -0.428 0.159
S -1.695 -2.763 -0.517
H -2.725 -1.933 -0.717
H 1.612 2.631 0.884
H -0.165 2.474 0.764
O 2.164 -0.108 0.262
C 0.762 1.965 1.010
H 0.546 -2.082 -0.782
H -0.496 -1.138 -1.853

Frequencies (harmonic, cm-1): 61, 86, 130, 185, 209, 232, 250, 271, 322, 373, 472, 503, 537, 724, 752, 801, 824, 952, 972, 982, 1074, 1125, 1187, 1216, 1258, 1322, 1352, 1375, 1389, 1459, 1464, 1465, 2713, 3064, 3083, 3097, 3146, 3169, 3185
Zero-point energy: 280 kJ/mol
Entropy at 298.15 K (vibrations below 60 cm^-1 counted as 60): 406.8 J/(mol K)
Rotational constants (GHz): 2.923, 0.829, 0.760